# Acidities, calculated (isolated molecules, 298.15 K, machine-learned potential, ±0.5 kcal/mol)

## Oc1noc(Cl)n1

ion formed,atom,deprotonation enthalpy (kcal/mol)
[O-]c1noc(Cl)n1,O,328.4

## SC(Nc1ccnnc1)C1CCCC1

ion formed,atom,deprotonation enthalpy (kcal/mol)
[S-]C(Nc1ccnnc1)C1CCCC1,S,333.7
SC([N-]c1ccnnc1)C1CCCC1,N,339.2